**Calculated bond dissociation enthalpies (isolated molecules, 298.15 K, ±0.6 kcal/mol)**

CS(=O)(=O)N1CCN(Cc2ccccc2)CC1

bond	radicals formed	bond dissociation enthalpy (kcal/mol)
C-H	CS(=O)(=O)N1CCN(Cc2cc[c]cc2)CC1 + hydrogen atom, [H]	112.9
C-H	CS(=O)(=O)N1CCN(Cc2[c]cccc2)CC1 + hydrogen atom, [H]	112.8
C-H	CS(=O)(=O)N1CCN(Cc2c[c]ccc2)CC1 + hydrogen atom, [H]	112.5
C-H	[CH2]S(=O)(=O)N1CCN(Cc2ccccc2)CC1 + hydrogen atom, [H]	103.5
C-C	[CH2]N1CCN(S(C)(=O)=O)CC1 + phenyl radical, [c]1ccccc1	96.8
C-H	CS(=O)(=O)N1[CH]CN(Cc2ccccc2)CC1 + hydrogen atom, [H]	95.5
C-H	CS(=O)(=O)N1C[CH]N(Cc2ccccc2)CC1 + hydrogen atom, [H]	93.8
C-H	CS(=O)(=O)N1CCN([CH]c2ccccc2)CC1 + hydrogen atom, [H]	85.2
C-S	methyl radical, [CH3] + O=[S](=O)N1CCN(Cc2ccccc2)CC1	73.7
N-S	C[S](=O)=O + c1ccc(CN2CC[N]CC2)cc1	73.0
C-N	CS(=O)(=O)N1CC[N]CC1 + benzyl radical, [CH2]c1ccccc1	71.0

CCCc1cccc(NC(C)=O)c1

bond	radicals formed	bond dissociation enthalpy (kcal/mol)
C-H	CCCc1[c]ccc(NC(C)=O)c1 + hydrogen atom, [H]	113.3
C-H	CCCc1cc[c]c(NC(C)=O)c1 + hydrogen atom, [H]	113.2
C-H	CCCc1[c]c(NC(C)=O)ccc1 + hydrogen atom, [H]	113.0
C-H	CCCc1c[c]cc(NC(C)=O)c1 + hydrogen atom, [H]	112.6
C-N	CCCc1c[c]ccc1 + CC([NH])=O	109.6
C-C	[CH2]CC + CC(=O)Nc1c[c]ccc1	102.9
C-H	[CH2]CCc1cccc(NC(C)=O)c1 + hydrogen atom, [H]	101.5
C-H	C[CH]Cc1cccc(NC(C)=O)c1 + hydrogen atom, [H]	99.0
C-H	[CH2]C(=O)Nc1cccc(CCC)c1 + hydrogen atom, [H]	97.9
N-H	CCCc1cccc([N]C(C)=O)c1 + hydrogen atom, [H]	95.9
C-C	methyl radical, [CH3] + [CH2]Cc1cccc(NC(C)=O)c1	90.1
C-H	CC[CH]c1cccc(NC(C)=O)c1 + hydrogen atom, [H]	88.0
C-C	CCCc1cccc(N[C]=O)c1 + methyl radical, [CH3]	87.6
C-N	CCCc1cccc([NH])c1 + acetyl radical, C[C]=O	82.9
C-C	ethyl radical, [CH2]C + [CH2]c1cccc(NC(C)=O)c1	77.1

O=[N+]([O-])c1cc(Cl)cc(Br)n1

bond	radicals formed	bond dissociation enthalpy (kcal/mol)
C-H	O=[N+]([O-])c1[c]c(Cl)cc(Br)n1 + hydrogen atom, [H]	117.8
C-H	O=[N+]([O-])c1cc(Cl)[c]c(Br)n1 + hydrogen atom, [H]	116.9
C-Cl	O=[N+]([O-])c1c[c]cc(Br)n1 + chlorine atom, [Cl]	95.6
C-Br	O=[N+]([O-])c1cc(Cl)c[c]n1 + bromine atom, [Br]	77.4
C-N	O=[N+][O-] + Clc1c[c]nc(Br)c1	64.8